**Computed tautomers (gas phase, 298.15 K, from a machine-learned potential, ±1.7 kJ/mol)**

tautomer A              tautomer B              ΔH (A to B) (kJ/mol)  ΔG (A to B) (kJ/mol)  B at equilibrium (%)
O=CCCC(=O)[N+](=O)[O-]  O=C(CC=CO)[N+](=O)[O-]  38.8                  39.6                  <1
O=CCCC(=O)[N+](=O)[O-]  O=[N+]([O-])C(O)=CC=CO  43.9                  45.9                  <1
O=CCCC(=O)[N+](=O)[O-]  O=CCC=C(O)[N+](=O)[O-]  32.8                  33.4                  <1